# Computed geometry (gas phase, Å, at the energy minimum)

43
C16H24O2S
O 3.207 0.379 -1.108
C 0.902 0.654 -2.263
C -0.844 1.381 -3.736
C 0.276 -0.723 -4.123
H 0.226 0.210 3.576
H -1.536 -2.776 1.936
C -0.303 0.297 0.722
O 1.759 2.290 -0.441
C 1.080 -0.506 -3.012
H -0.690 0.799 -0.171
H -3.368 -1.235 1.287
C -0.790 -1.982 1.873
C -0.318 1.373 1.823
C -2.646 -0.420 1.349
H -2.632 -0.071 2.381
C 2.007 0.888 2.579
H -1.309 0.045 -5.348
H -1.344 1.561 2.134
H 0.405 -1.619 -4.714
H 0.144 -2.441 1.550
S 1.903 0.914 -0.829
H -0.534 -1.970 -0.887
H 2.369 1.800 2.100
H 1.824 -1.196 2.131
H 2.658 0.688 3.431
H 0.041 2.297 1.367
H -1.582 2.115 -4.026
H 1.128 -1.112 -0.119
H -2.164 -2.406 -0.399
H -0.648 -1.582 2.876
C -0.048 1.605 -2.618
H -1.865 -0.861 -1.203
C -1.464 -1.573 -0.480
H 0.505 1.933 3.723
C 1.140 -0.153 0.403
H -3.003 0.394 0.716
C -0.687 0.217 -4.481
H 1.850 -1.211 -2.732
C 0.569 1.092 3.031
H 3.106 -0.410 1.231
C 2.090 -0.278 1.604
C -1.273 -0.914 0.891
H -0.141 2.506 -2.028

Structure: CC(C)(C)[C@H]1CCCC[C@@H]1S(=O)(=O)c1ccccc1